**Computed electron affinities of radicals (isolated molecules, 298.15 K, ±1.8 kJ/mol)**

radical,anion,electron affinity (kJ/mol)
CC([O])C(O)CF,CC([O-])C(O)CF,266
CC(O)C(O)C[O],CC(O)C(O)C[O-],273
CC([O])C(O)CCO,CC([O-])C(O)CCO,274
CC(O)C([O])CF,CC(O)C([O-])CF,278
CC([O])C(O)CO,CC([O-])C(O)CO,279
CC(O)C([O])CO,CC(O)C([O-])CO,291
CC(O)C([O])CCO,CC(O)C([O-])CCO,302